**Computed heats of reaction (isolated molecules, 298.15 K, ±0.6 kcal/mol)**

reaction                                                                        type                                             reaction enthalpy (kcal/mol)
C=CC=C(O)CSC + hydrogen ([H][H]) ⇌ CCC=C(O)CSC                                  hydrogenation of the C=C bond                    -25.6
O=CC1CCC(O)C1 + methylamine (CN) ⇌ CN=CC1CCC(O)C1 + water (O)                   imine formation with methylamine                 -6.3
CC(=O)CC(Cl)CO + hydrogen ([H][H]) ⇌ CC(O)CC(Cl)CO                              hydrogenation of the C=O bond                    -13.6
CC(=O)C(O)C(F)F + methylamine (CN) ⇌ CN=C(C)C(O)C(F)F + water (O)               imine formation with methylamine                 -2.0
CNc1cnco1 + nitric acid (O[N+](=O)[O-]) ⇌ CNc1ocnc1[N+](=O)[O-] + water (O)     nitration of the aromatic ring with nitric acid  -31.9
O=C1CCCN1S + chlorine (ClCl) ⇌ O=C1CCC(Cl)N1S + hydrogen chloride (Cl)          chlorination of a saturated carbon               -33.4
C[N+]([O-])=CCl + chlorine (ClCl) ⇌ [O-][N+](=CCl)CCl + hydrogen chloride (Cl)  chlorination of a saturated carbon               -23.5